## Computed geometry (gas phase, Å, at the energy minimum)

### NC(=O)C[C@H]1CO1, C4H7NO2

Rotational constants (GHz): 6.760, 1.688, 1.433

14
NC(=O)C[C@H]1CO1 C4H7NO2
N -1.6058 0.7968 0.9387
C -0.8767 -0.2425 1.4142
O -0.9899 -0.6714 2.5461
C 0.0804 -0.8581 0.4043
C 0.9134 0.1584 -0.3216
C 1.2126 0.0271 -1.7452
O 0.2180 0.9538 -1.2957
H -1.4495 1.1594 0.0156
H -2.2402 1.2560 1.5649
H -0.5054 -1.4244 -0.3222
H 0.7166 -1.5514 0.9499
H 1.5982 0.7372 0.2878
H 0.8251 -0.8275 -2.2848
H 2.1033 0.4865 -2.1517

### NC(=O)C[N+](=O)[O-], C2H4N2O3

Rotational constants (GHz): 5.539, 1.899, 1.560

11
NC(=O)C[N+](=O)[O-] C2H4N2O3
N -0.5528 1.4529 -0.2706
C -0.8227 0.4144 0.5418
O -1.7797 0.3464 1.2830
C 0.1687 -0.7489 0.5488
N 0.9130 -0.9474 -0.7270
O 0.7276 -1.9838 -1.3348
O 1.6711 -0.0483 -1.0792
H -1.1761 2.2387 -0.2413
H 0.3088 1.5014 -0.7840
H 0.9197 -0.5649 1.3132
H -0.3776 -1.6607 0.7501

### NC(=O)Cc1ccc(N)cc1, C8H10N2O

Rotational constants (GHz): 3.197, 0.550, 0.537

21
NC(=O)Cc1ccc(N)cc1 C8H10N2O
N -1.7001 -1.5880 -1.5547
C -1.6868 -0.5029 -2.3665
O -2.3314 -0.4434 -3.3958
C -0.7966 0.6575 -1.9309
C -0.0942 0.5068 -0.6125
C -0.6997 0.9138 0.5765
C -0.0768 0.7350 1.8041
C 1.1837 0.1390 1.8781
N 1.7876 -0.0997 3.1134
C 1.7989 -0.2701 0.6934
C 1.1658 -0.0857 -0.5283
H -2.3021 -2.3521 -1.7987
H -1.2038 -1.5947 -0.6839
H -0.0794 0.7983 -2.7399
H -1.4393 1.5375 -1.9324
H -1.6758 1.3809 0.5427
H -0.5684 1.0593 2.7122
H 2.7907 -0.1693 3.0785
H 1.4890 0.5197 3.8480
H 2.7763 -0.7334 0.7314
H 1.6625 -0.4086 -1.4345

### NC(=O)Cc1ccncc1, C7H8N2O

Rotational constants (GHz): 3.038, 0.842, 0.745

18
NC(=O)Cc1ccncc1 C7H8N2O
N -0.6193 2.6376 -0.5961
C -0.1037 2.0790 0.5321
O -0.5143 2.3469 1.6429
C 1.0149 1.0775 0.3026
C 0.4427 -0.3054 0.1216
C 0.6575 -1.0381 -1.0394
C 0.0886 -2.3020 -1.1591
N -0.6663 -2.8673 -0.2171
C -0.8668 -2.1551 0.8970
C -0.3423 -0.8888 1.1138
H -0.3791 2.2823 -1.5015
H -1.4578 3.1822 -0.5029
H 1.6501 1.1099 1.1851
H 1.6103 1.3512 -0.5678
H 1.2643 -0.6409 -1.8425
H 0.2482 -2.8866 -2.0561
H -1.4801 -2.6251 1.6546
H -0.5468 -0.3571 2.0328

### C#CCC(=O)N(C)CC=O, C7H9NO2

Rotational constants (GHz): 2.686, 0.832, 0.750

19
C#CCC(=O)N(C)CC=O C7H9NO2
C -1.1923 -3.0716 1.2606
C -1.1815 -2.3183 0.3206
C -1.1656 -1.3906 -0.8067
C -1.0141 0.0695 -0.3905
O -1.9105 0.8665 -0.6057
N 0.1412 0.4322 0.2352
C 1.3399 -0.3848 0.2777
C 0.3121 1.8383 0.4838
C 0.8828 2.5826 -0.7027
O 1.1946 2.0535 -1.7388
H -1.2141 -3.7381 2.0865
H -0.3676 -1.6618 -1.4996
H -2.1087 -1.4416 -1.3441
H 1.8674 -0.1843 1.2094
H 2.0006 -0.1575 -0.5597
H 1.0845 -1.4379 0.2684
H 0.9777 1.9871 1.3379
H -0.6516 2.2863 0.7251
H 1.0051 3.6705 -0.5573

### C#CCC(=O)N(C)CCC, C8H13NO

Rotational constants (GHz): 1.773, 0.964, 0.888

23
C#CCC(=O)N(C)CCC C8H13NO
C -0.0992 -1.8836 2.6764
C 0.0358 -0.6944 2.5368
C 0.1815 0.7440 2.3315
C -0.2138 1.1718 0.9174
O -1.2077 1.8602 0.7533
N 0.5838 0.7629 -0.1041
C 1.7056 -0.1412 0.0465
C 0.1683 1.0487 -1.4703
C -0.4138 -0.1714 -2.1759
C -1.6163 -0.7514 -1.4450
H -0.2251 -2.9286 2.8149
H 1.2032 1.0511 2.5579
H -0.4875 1.2842 2.9961
H 1.4148 -1.1824 -0.1014
H 2.1520 -0.0530 1.0307
H 2.4606 0.1204 -0.6941
H -0.5730 1.8410 -1.4156
H 1.0384 1.4208 -2.0153
H -0.6969 0.1342 -3.1848
H 0.3575 -0.9364 -2.2921
H -1.3406 -1.0971 -0.4484
H -2.0309 -1.5985 -1.9890
H -2.3967 -0.0013 -1.3255